Reaction enthalpies from bond strengths (computed, isolated molecules, 298.15 K, bond dissociation enthalpies in kcal/mol, ±0.6 kcal/mol)

C#CN1CCC(F)CC1=O + BrBr -> C#CBr + O=C1CC(F)CCN1Br; broken C-N in C#CN1CCC(F)CC1=O 121.6, Br-Br in BrBr 46.0; formed C-Br in C#CBr 95.3, N-Br in O=C1CC(F)CCN1Br 53.9; ΔH 167.6 - 149.2 = 18.4 kcal/mol

C#CN1CCC(N(C)C)CC1=O + Cl -> C#CN1CCC(N(C)C)C(Cl)C1=O + [H][H]; broken C-H in C#CN1CCC(N(C)C)CC1=O 94.6, Cl-H in Cl 103.0; formed C-Cl in C#CN1CCC(N(C)C)C(Cl)C1=O 74.7, H-H in [H][H] 104.1; ΔH 197.6 - 178.8 = 18.8 kcal/mol

C=CC1CCN(C(N)=O)C(=O)C1 + CCl -> C=CC1CCN(C(=O)NC)C(=O)C1 + Cl; broken N-H in C=CC1CCN(C(N)=O)C(=O)C1 113.7, C-Cl in CCl 83.6; formed N-C in C=CC1CCN(C(=O)NC)C(=O)C1 96.3, H-Cl in Cl 103.0; ΔH 197.3 - 199.3 = -2.0 kcal/mol